Geometry (calculated, isolated molecules, Å, at the energy minimum):

**COC/C=C/c1cccc(C=O)c1, C11H12O2**

Rotational constants (GHz): 1.648, 0.324, 0.288

25
COC/C=C/c1cccc(C=O)c1
H 1.86 -1.11 -0.94
H -1.85 3.23 -1.52
C 1.03 -2.85 -0.05
H -2.09 -3.09 1.27
O -0.99 3.95 0.14
H 2.16 -4.72 0.09
H -0.04 -4.46 0.89
H 0.11 4.72 1.64
O 3.25 -3.27 -0.79
C -1.22 -2.66 0.79
C -0.13 0.66 -0.69
H 0.72 0.95 -1.29
H -1.91 1.36 0.22
C -1.25 -1.33 0.38
C 0.99 -1.52 -0.46
C 0.20 3.93 0.90
H 1.07 4.13 0.26
H -0.08 3.12 -1.52
C -1.05 1.59 -0.41
C 2.24 -3.67 -0.27
C -0.08 -3.42 0.58
H 0.35 2.98 1.40
C -0.14 -0.74 -0.25
C -0.98 3.00 -0.91
H -2.15 -0.76 0.53

**COC/C=C\c1cccc(C=O)c1, C11H12O2**

Rotational constants (GHz): 1.040, 0.572, 0.381

25
COC/C=C\c1cccc(C=O)c1
H -0.23 -3.05 3.08
H -1.02 2.72 -1.14
H 1.83 -2.25 1.99
C 0.82 -1.09 0.50
C -0.43 -0.72 0.01
H 0.65 1.65 0.17
C -0.29 2.78 -1.95
C 1.35 1.71 -0.68
O 0.62 1.70 -1.89
C -1.60 -1.17 0.62
C 2.08 -0.63 -0.11
C -1.53 -2.01 1.74
H 2.89 -1.35 -0.10
C -0.29 -2.40 2.22
H 1.89 2.66 -0.59
H 0.23 3.73 -1.89
C 2.31 0.57 -0.65
H -0.80 2.71 -2.91
H -0.50 -0.10 -0.88
H -2.45 -2.34 2.19
H -2.84 -0.11 -0.83
H 3.29 0.75 -1.09
C 0.87 -1.95 1.61
C -2.90 -0.76 0.06
O -3.97 -1.07 0.52

**COC/C=C/c1cccc(CCl)c1, C11H13ClO**

Rotational constants (GHz): 1.263, 0.270, 0.238

26
COC/C=C/c1cccc(CCl)c1
H -1.28 -0.77 0.92
C 1.18 -1.43 -0.14
C 2.12 -2.19 -2.84
H 2.58 -3.00 0.27
H 3.04 -1.61 -2.95
C 0.13 0.78 0.41
C -2.14 1.16 1.17
O 2.18 -3.01 -1.69
H -2.74 3.22 1.36
H -0.55 4.10 0.61
C -1.94 2.54 1.09
H 1.27 2.55 0.02
C -0.71 3.04 0.68
Cl -3.57 0.63 3.43
H 2.19 0.39 -0.14
C -3.46 0.62 1.63
C 1.24 -0.11 0.03
C 0.31 2.16 0.34
C 2.38 -2.26 -0.51
H 2.01 -2.85 -3.69
H -3.60 -0.41 1.32
C -1.11 0.29 0.83
H 1.27 -1.50 -2.80
H 0.25 -1.97 -0.02
H -4.29 1.23 1.28
H 3.26 -1.62 -0.61

**COC/C=C\c1cccc(CCl)c1, C11H13ClO**

Rotational constants (GHz): 0.729, 0.616, 0.354

26
COC/C=C\c1cccc(CCl)c1
C -2.01 -1.47 1.60
H 0.18 0.20 3.58
C -0.24 -0.24 2.68
C 1.34 1.75 -0.80
H 2.34 0.52 2.29
H -2.96 -1.99 1.65
H 0.43 -0.67 -0.61
C 1.71 0.62 1.42
H 3.10 1.89 0.52
C 0.95 1.13 -3.02
H -1.98 -0.99 3.70
C -1.90 -1.99 -0.85
O 1.71 0.87 -1.85
H -2.70 -2.69 -0.62
H 0.27 1.66 -0.61
C 2.13 1.42 0.42
H 1.54 2.78 -1.11
H 1.30 0.45 -3.79
C -1.46 -0.91 2.75
H 1.09 2.16 -3.36
Cl -2.61 -0.74 -1.92
H -0.11 0.95 -2.83
C 0.44 -0.12 1.47
C -1.33 -1.38 0.39
H -1.14 -2.49 -1.44
C -0.11 -0.72 0.33

**COC/C=C/c1cccc(Cl)c1, C10H11ClO**

Rotational constants (GHz): 1.958, 0.304, 0.264

23
COC/C=C/c1cccc(Cl)c1
H 0.94 1.60 4.53
H -0.50 -1.96 -1.44
C -0.00 0.19 0.22
C -0.85 1.44 -3.22
H -1.31 0.28 -4.98
H -0.02 1.16 0.71
O 0.66 0.50 2.87
C 1.04 0.57 4.22
Cl -1.15 -2.42 -4.14
C -0.37 0.18 -1.20
C 0.76 -0.81 2.37
H 0.39 -0.06 4.84
C -0.52 1.40 -1.87
C -0.91 -0.94 -3.26
H 1.79 -1.18 2.50
H -0.96 2.40 -3.72
C -0.58 -1.00 -1.92
C -1.05 0.27 -3.93
C 0.38 -0.87 0.93
H 0.44 -1.85 0.49
H 0.12 -1.48 2.96
H -0.37 2.32 -1.32
H 2.08 0.25 4.36

**COC/C=C/c1cccc(OC(C)=O)c1, C12H14O3**

Rotational constants (GHz): 1.166, 0.238, 0.211

29
COC/C=C/c1cccc(OC(C)=O)c1
H 1.75 2.08 4.80
C 0.64 -0.43 -3.80
C -1.51 -0.07 2.49
H -3.26 -1.22 2.08
H -0.27 -0.85 -4.23
H -1.49 -0.96 -2.25
O 0.56 1.18 2.72
O 1.75 -1.25 -4.10
C -0.68 -0.52 -1.68
H 2.42 -3.15 -4.04
H 1.43 -2.69 -2.64
C 0.46 -0.22 -2.33
H 0.85 0.53 -4.29
H 0.93 3.66 4.81
C 1.28 2.85 4.19
H -2.77 -1.46 -0.33
C -0.38 0.51 1.93
H 2.03 3.21 3.49
C -2.09 -0.91 0.31
H -1.72 0.05 3.54
C 0.14 2.26 3.43
C -2.37 -0.77 1.66
C -0.09 0.38 0.59
H 0.81 0.86 0.20
H 0.66 -3.00 -4.21
H 1.31 0.18 -1.79
O -0.99 2.68 3.41
C 1.55 -2.59 -3.72
C -0.94 -0.34 -0.25